# Acidities (calculated, isolated molecules, 298.15 K, machine-learned potential, ±2 kJ/mol)

## NCCC(N)CCc1ccccc1

{"ion_formed": "[NH-]C(CCN)CCc1ccccc1", "atom": "N", "deprotonation_enthalpy_kj_per_mol": 1604.7}
{"ion_formed": "[NH-]CCC(N)CCc1ccccc1", "atom": "N", "deprotonation_enthalpy_kj_per_mol": 1614.9}

## NCCC(N)CN

{"ion_formed": "[NH-]CCC(N)CN", "atom": "N", "deprotonation_enthalpy_kj_per_mol": 1617.6}
{"ion_formed": "[NH-]CC(N)CCN", "atom": "N", "deprotonation_enthalpy_kj_per_mol": 1622.2}
{"ion_formed": "[NH-]C(CN)CCN", "atom": "N", "deprotonation_enthalpy_kj_per_mol": 1633.5}